## Bond dissociation enthalpy by substituent, computed (gas phase, 298.15 K, machine-learned potential, ±2 kJ/mol)

substituent: molecule, product, bond dissociation enthalpy (kJ/mol)
bromo: N#CC(O)CC(=O)CBr, [CH2]C(O)C#N + O=[C]CBr, 359
H: CC(=O)CC(O)C#N, C[C]=O + [CH2]C(O)C#N, 363
propargyl: C#CCCC(=O)CC(O)C#N, C#CCC[C]=O + [CH2]C(O)C#N, 365
chloro: N#CC(O)CC(=O)CCl, [CH2]C(O)C#N + O=[C]CCl, 361
methylthio: CSCC(=O)CC(O)C#N, CSC[C]=O + [CH2]C(O)C#N, 366
methoxy: COCC(=O)CC(O)C#N, COC[C]=O + [CH2]C(O)C#N, 365
4-methoxyphenyl: COc1ccc(CC(=O)CC(O)C#N)cc1, COc1ccc(C[C]=O)cc1 + [CH2]C(O)C#N, 368

ethyl: CCC1=CC1[Si](C)(C)C, CCC1=[C]C1[Si](C)(C)C + [H], 448
H: C[Si](C)(C)C1C=C1, C[Si](C)(C)C1[C]=C1 + [H], 451
vinyl: C=CC1=CC1[Si](C)(C)C, C=CC1=[C]C1[Si](C)(C)C + [H], 450
difluoromethyl: C[Si](C)(C)C1C=C1C(F)F, C[Si](C)(C)C1[C]=C1C(F)F + [H], 454
phenoxy: C[Si](C)(C)C1C=C1Oc1ccccc1, C[Si](C)(C)C1[C]=C1Oc1ccccc1 + [H], 461
formyl: C[Si](C)(C)C1C=C1C=O, C[Si](C)(C)C1[C]=C1C=O + [H], 448
carbamoyl: C[Si](C)(C)C1C=C1C(N)=O, C[Si](C)(C)C1[C]=C1C(N)=O + [H], 448

H: C=CC(CC)OC(C)=O, [CH]=C + CC[CH]OC(C)=O, 416
isopropyl: C=CC(CC)OC(=O)CC(C)C, [CH]=C + CC[CH]OC(=O)CC(C)C, 416
cyanomethyl: C=CC(CC)OC(=O)CCC#N, [CH]=C + CC[CH]OC(=O)CCC#N, 418
ethyl: C=CC(CC)OC(=O)CCC, [CH]=C + CC[CH]OC(=O)CCC, 416
allyl: C=CCCC(=O)OC(C=C)CC, C=CCCC(=O)O[CH]CC + [CH]=C, 415
methylthio: C=CC(CC)OC(=O)CSC, [CH]=C + CC[CH]OC(=O)CSC, 417